Computed bond dissociation enthalpy by substituent (isolated molecules, 298.15 K, ±0.02 eV)

| substituent | molecule | product | bond dissociation enthalpy (eV) |
| --- | --- | --- | --- |
| cyclopropyl | CC(C)(C)CC(=O)c1cccc(C2CC2)c1 | [CH2]C(C)(C)C + O=[C]c1cccc(C2CC2)c1 | 3.627 |
| amino | CC(C)(C)CC(=O)c1cccc(N)c1 | [CH2]C(C)(C)C + Nc1cccc([C]=O)c1 | 3.628 |
| vinyl | C=Cc1cccc(C(=O)CC(C)(C)C)c1 | C=Cc1cccc([C]=O)c1 + [CH2]C(C)(C)C | 3.632 |
| chloro | CC(C)(C)CC(=O)c1cccc(Cl)c1 | [CH2]C(C)(C)C + O=[C]c1cccc(Cl)c1 | 3.651 |
| fluoro | CC(C)(C)CC(=O)c1cccc(F)c1 | [CH2]C(C)(C)C + O=[C]c1cccc(F)c1 | 3.652 |
| acetyl | CC(=O)c1cccc(C(=O)CC(C)(C)C)c1 | CC(=O)c1cccc([C]=O)c1 + [CH2]C(C)(C)C | 3.652 |
| carbamoyl | CC(C)(C)CC(=O)c1cccc(C(N)=O)c1 | [CH2]C(C)(C)C + NC(=O)c1cccc([C]=O)c1 | 3.658 |
| cyano | CC(C)(C)CC(=O)c1cccc(C#N)c1 | [CH2]C(C)(C)C + N#Cc1cccc([C]=O)c1 | 3.681 |

| substituent | molecule | product | bond dissociation enthalpy (eV) |
| --- | --- | --- | --- |
| 4-cyanophenyl | N#Cc1ccc(CCCCl)cc1 | [CH2]c1ccc(C#N)cc1 + [CH2]CCl | 3.360 |
| dihydroxyboryl | OB(O)CCCCl | [CH2]B(O)O + [CH2]CCl | 3.676 |
| trimethylsilyl | C[Si](C)(C)CCCCl | [CH2][Si](C)(C)C + [CH2]CCl | 3.758 |
| oxiranyl | ClCCCC1CO1 | [CH2]CCl + [CH2]C1CO1 | 3.790 |
| methylsulfinyl | CS(=O)CCCCl | [CH2]S(C)=O + [CH2]CCl | 3.901 |
| methoxymethyl | COCCCCCl | [CH2]COC + [CH2]CCl | 3.919 |
| fluoromethyl | FCCCCCl | [CH2]CF + [CH2]CCl | 3.920 |
| trifluoromethoxy | FC(F)(F)OCCCCl | [CH2]OC(F)(F)F + [CH2]CCl | 3.952 |

| substituent | molecule | product | bond dissociation enthalpy (eV) |
| --- | --- | --- | --- |
| hydroxymethyl | O=C(O)C(CO)CB(O)O | O=[C]C(CO)CB(O)O + [OH] | 4.684 |
| H | O=C(O)CCB(O)O | O=[C]CCB(O)O + [OH] | 4.748 |
| chloro | O=C(O)C(Cl)CB(O)O | O=[C]C(Cl)CB(O)O + [OH] | 4.765 |
| acetoxy | CC(=O)OC(CB(O)O)C(=O)O | CC(=O)OC([C]=O)CB(O)O + [OH] | 4.794 |
| cyano | N#CC(CB(O)O)C(=O)O | N#CC([C]=O)CB(O)O + [OH] | 4.806 |
| allyl | C=CCC(CB(O)O)C(=O)O | C=CCC([C]=O)CB(O)O + [OH] | 4.807 |
| carboxymethyl | O=C(O)CC(CB(O)O)C(=O)O | O=[C]C(CB(O)O)CC(=O)O + [OH] | 4.810 |
| chloromethyl | O=C(O)C(CCl)CB(O)O | O=[C]C(CCl)CB(O)O + [OH] | 4.821 |